Heats of reaction, computed (isolated molecules, 298.15 K, ±0.5 to 1 kcal/mol)

| reaction | type | heat of reaction (kcal/mol) | Gibbs energy of reaction (kcal/mol) | log10 K |
| --- | --- | --- | --- | --- |
| COP(=O)(O)OC + OC1CCCC1C(F)(F)F = COP(=O)(OC)OC1CCCC1C(F)(F)F + O | reverse of the hydrolysis of the phosphate | -2.4 | -0.1 | 0.0 |
| COP(=O)(OC)OC1CCC(Cl)C1C(F)(F)F + Cl = COP(=O)(OC)OC1CCCC1C(F)(F)F + ClCl | reverse of the chlorination of a saturated carbon | 28.5 | 27.5 | -20.1 |
| CO + COP(=O)(O)OC1CCCC1C(F)(F)F = COP(=O)(OC)OC1CCCC1C(F)(F)F + O | reverse of the hydrolysis of the phosphate | -2.7 | -1.7 | 1.2 |
| COP(=O)(OC)OC1CC(Cl)CC1C(F)(F)F + Cl = COP(=O)(OC)OC1CCCC1C(F)(F)F + ClCl | reverse of the chlorination of a saturated carbon | 29.9 | 29.2 | -21.4 |
| CC(=O)NC[SiH2]C(C)Br = C=C[SiH2]CNC(C)=O + Br | reverse of the addition of hydrogen bromide to the C=C bond | 20.6 | 9.1 | -6.7 |
| CC(=O)NC[SiH2]C(C)O = C=C[SiH2]CNC(C)=O + O | reverse of the addition of water to the C=C bond | 10.9 | -1.0 | 0.7 |
| C=C[SiH2]CNC=O + CC = C=C[SiH2]CNC(C)=O + C | reverse of the exchange of groups with methane | -8.9 | -8.6 | 6.3 |
| C=C[SiH2]C(Cl)NC(C)=O + Cl = C=C[SiH2]CNC(C)=O + ClCl | reverse of the chlorination of a saturated carbon | 31.1 | 30.4 | -22.3 |
| C[Si](C)(C)C1C=C1C(=O)O + N = C[Si](C)(C)C1C=C1C(N)=O + O | reverse of the hydrolysis of the C(=O)-N bond | -2.6 | -3.0 | 2.2 |
| C[Si](C)(C)C1C(Br)C1(Br)C(N)=O = C[Si](C)(C)C1C=C1C(N)=O + BrBr | reverse of the addition of bromine to the C=C bond | 52.0 | 39.4 | -28.9 |
| C[Si](C)(CCl)C1C=C1C(N)=O + Cl = C[Si](C)(C)C1C=C1C(N)=O + ClCl | reverse of the chlorination of a saturated carbon | 27.7 | 26.4 | -19.4 |
| C[Si](C)(C)C1C(O)C1C(N)=O = C[Si](C)(C)C1C=C1C(N)=O + O | reverse of the addition of water to the C=C bond | 39.6 | 26.5 | -19.4 |
| OCc1cc(Cl)[nH]c1Cl + Cl = OCc1c[nH]c(Cl)c1 + ClCl | reverse of the chlorination of the aromatic ring | 27.5 | 27.1 | -19.9 |
| O=[N+]([O-])c1[nH]c(Cl)cc1CO + O = OCc1c[nH]c(Cl)c1 + O[N+](=O)[O-] | reverse of the nitration of the aromatic ring with nitric acid | 32.3 | 29.9 | -22.0 |
| OC(Cl)c1c[nH]c(Cl)c1 + Cl = OCc1c[nH]c(Cl)c1 + ClCl | reverse of the chlorination of a saturated carbon | 34.0 | 33.0 | -24.2 |
| CO + Cc1c[nH]c(Cl)c1 = OCc1c[nH]c(Cl)c1 + C | reverse of the exchange of groups with methane | -4.3 | -2.2 | 1.6 |
| CNC(=O)C(N)CC(C)(C)C + O = CC(C)(C)CC(N)C(=O)O + CN | reverse of the condensation of the acid with methylamine | 8.5 | 8.0 | -5.9 |
| CC(C)(CCl)CC(N)C(=O)O + Cl = CC(C)(C)CC(N)C(=O)O + ClCl | reverse of the chlorination of a saturated carbon | 29.1 | 29.0 | -21.2 |
| CC(=O)O + CC(C)(C)CCN = CC(C)(C)CC(N)C(=O)O + C | reverse of the exchange of groups with methane | -3.7 | -0.2 | 0.1 |
| CC(C)(C)CCN + O=C=O = CC(C)(C)CC(N)C(=O)O | reverse of the loss of carbon dioxide | 5.3 | 16.9 | -12.4 |
| CCOC1CCC(C(C)=O)C(OC(C)Cl)(C(N)=O)C1 + Cl = CCOC1CCC(C(C)=O)C(OCC)(C(N)=O)C1 + ClCl | reverse of the chlorination of a saturated carbon | 31.9 | 30.5 | -22.4 |
| CCOC1CCC(C(C)O)C(OCC)(C(N)=O)C1 = CCOC1CCC(C(C)=O)C(OCC)(C(N)=O)C1 + [H][H] | reverse of the hydrogenation of the C=O bond | 13.8 | 3.9 | -2.8 |
| CCOC1CCC(C(C)(O)OC)C(OCC)(C(N)=O)C1 = CCOC1CCC(C(C)=O)C(OCC)(C(N)=O)C1 + CO | reverse of the addition of methanol to the carbonyl group | 5.6 | -8.7 | 6.4 |
| CCOC1CCC(C(C)(O)C#N)C(OCC)(C(N)=O)C1 = CCOC1CCC(C(C)=O)C(OCC)(C(N)=O)C1 + C#N | reverse of the addition of hydrogen cyanide to the carbonyl group | 7.1 | -6.4 | 4.7 |
| CC(=O)NCC=CC(=O)CO + CC(=O)O = CC(=O)NCC=CC(=O)COC(C)=O + O | reverse of the hydrolysis of the C(=O)-O bond | -1.5 | 1.7 | -1.3 |
| CC(=O)NCCC(Br)C(=O)COC(C)=O = CC(=O)NCC=CC(=O)COC(C)=O + Br | reverse of the addition of hydrogen bromide to the C=C bond | 17.4 | 6.6 | -4.8 |
| CC(=O)OCC(=O)C=CCNC(=O)CCl + Cl = CC(=O)NCC=CC(=O)COC(C)=O + ClCl | reverse of the chlorination of a saturated carbon | 25.9 | 25.6 | -18.8 |
| CC(=O)NCCCC(=O)COC(C)=O = CC(=O)NCC=CC(=O)COC(C)=O + [H][H] | reverse of the hydrogenation of the C=C bond | 29.9 | 21.7 | -15.9 |
| CC(N)=O + C[SiH2]Br = NC(=O)C[SiH2]Br + C | reverse of the exchange of groups with methane | -1.8 | 1.1 | -0.8 |
| N + O=C(O)C[SiH2]Br = NC(=O)C[SiH2]Br + O | reverse of the hydrolysis of the C(=O)-N bond | -1.9 | -2.5 | 1.8 |
| NC(=O)C(Cl)[SiH2]Br + Cl = NC(=O)C[SiH2]Br + ClCl | reverse of the chlorination of a saturated carbon | 25.2 | 24.1 | -17.7 |
| CC[SiH2]Br + NC=O = NC(=O)C[SiH2]Br + C | reverse of the exchange of groups with methane | -10.2 | -8.2 | 6.0 |